**Bond lengths and angles (computed, isolated molecules, atoms numbered as in the SMILES, hydrogens last)**

CCc1ccc(-c2ccc(Cl)cc2)o1

bond      length (Å)
C1-C2     1.521
C2-C3     1.485
C3:C4     1.358
C4:C5     1.430
C5:C6     1.361
C6-C7     1.454
C7:C8     1.397
C8:C9     1.389
C9:C10    1.387
C10-Cl11  1.731
C10:C12   1.390
C12:C13   1.386
C6:O14    1.366
O14:C3    1.364
C13:C7    1.398
C1-H15    1.089
C1-H16    1.089
C1-H17    1.088
C2-H18    1.092
C2-H19    1.092
C4-H20    1.075
C5-H21    1.075
C8-H22    1.080
C9-H23    1.080
C12-H24   1.080
C13-H25   1.081

angle      value (degrees)
C1-C2-C3   112.1
C2-C3-C4   133.7
C2-C3-O14  116.4
C4-C3-O14  109.8
C3-C4-C5   106.5
C4-C5-C6   106.5
C5-C6-C7   133.3
C5-C6-O14  109.6
C7-C6-O14  117.1
C6-C7-C8   121.0
C6-C7-C13  120.2
C8-C7-C13  118.8
C7-C8-C9   120.7
C8-C9-C10  119.4

O=C[C@@H]1C[C@H](F)OC1=O

bond    length (Å)
O1=C2   1.202
C2-C3   1.522
C3-C4   1.517
C4-C5   1.520
C5-F6   1.370
C5-O7   1.405
O7-C8   1.366
C8=O9   1.191
C8-C3   1.519
C2-H10  1.101
C3-H11  1.091
C4-H12  1.086
C4-H13  1.087
C5-H14  1.085

angle     value (degrees)
O1-C2-C3  123.2
C2-C3-C4  115.0
C2-C3-C8  109.6
C4-C3-C8  104.2
C3-C4-C5  102.4
C4-C5-F6  109.9
C4-C5-O7  107.0
F6-C5-O7  107.7
C5-O7-C8  110.5
O7-C8-O9  122.9
O7-C8-C3  109.1
O9-C8-C3  128.0

COc1cncc(Cc2cc(O)cc3cccc(S(C)(=O)=O)c23)c1

bond     length (Å)
C1-O2    1.417
O2-C3    1.356
C3:C4    1.401
C4:N5    1.325
N5:C6    1.340
C6:C7    1.387
C7-C8    1.511
C8-C9    1.520
C9:C10   1.378
C10:C11  1.402
C11-O12  1.358
C11:C13  1.366
C13:C14  1.413
C14:C15  1.418
C15:C16  1.363
C16:C17  1.405
C17:C18  1.377
C18-S19  1.791
S19-C20  1.768
S19=O21  1.436
S19=O22  1.433
C18:C23  1.446
C7:C24   1.397
C24:C3   1.385
C23:C9   1.441
C23:C14  1.434
C1-H25   1.084
C1-H26   1.091
C1-H27   1.092
C4-H28   1.083
C6-H29   1.084
C8-H30   1.090
C8-H31   1.080
C10-H32  1.082
O12-H33  0.960
C13-H34  1.083
C15-H35  1.082
C16-H36  1.080
C17-H37  1.079
C20-H38  1.085
C20-H39  1.086
C20-H40  1.088
C24-H41  1.079

angle       value (degrees)
C1-O2-C3    116.3
O2-C3-C4    116.2
O2-C3-C24   125.0
C4-C3-C24   118.9
C3-C4-N5    123.1
C4-N5-C6    117.7
N5-C6-C7    123.6
C6-C7-C8    121.0
C6-C7-C24   118.4
C8-C7-C24   120.6
C7-C8-C9    109.7
C8-C9-C10   113.3
C8-C9-C23   126.9
C10-C9-C23  119.2